Reaction energies (computed, isolated molecules, 298.15 K, from a machine-learned potential, ±3 kJ/mol)

reaction,heat of reaction (kJ/mol),ΔG (kJ/mol)
COC(C)=NCBr + hydrogen ([H][H]) ⇌ COC(C)NCBr,-64,-26
COC(C)=NCBr + hydrogen chloride (Cl) ⇌ COC(C)=NCCl + hydrogen bromide (Br),10,10
COC(C)=NCBr + chlorine (ClCl) ⇌ COC(C)=NC(Cl)Br + hydrogen chloride (Cl),-113,-109
COC(C)=NCBr + chlorine (ClCl) ⇌ CC(=NCBr)OCCl + hydrogen chloride (Cl),-119,-117
COC(=O)c1ccncc1S + chlorine (ClCl) ⇌ COC(=O)c1cc(Cl)ncc1S + hydrogen chloride (Cl),-125,-123
COC(=O)c1ccncc1S + nitric acid (O[N+](=O)[O-]) ⇌ COC(=O)c1c(S)cncc1[N+](=O)[O-] + water (O),-95,-90
COC(=O)c1ccncc1S + nitric acid (O[N+](=O)[O-]) ⇌ COC(=O)c1ccnc([N+](=O)[O-])c1S + water (O),-101,-95
COC(=O)c1ccncc1S + chlorine (ClCl) ⇌ COC(=O)c1ccnc(Cl)c1S + hydrogen chloride (Cl),-124,-121
C#CCNC(=O)c1cccc(Br)c1 + chlorine (ClCl) ⇌ C#CC(Cl)NC(=O)c1cccc(Br)c1 + hydrogen chloride (Cl),-115,-110
C#CCNC(=O)c1cccc(Br)c1 + hydrogen chloride (Cl) ⇌ C#CCNC(=O)c1cccc(Cl)c1 + hydrogen bromide (Br),5,4
C#CCNC(=O)c1cccc(Br)c1 + methane (C) ⇌ acetylene (C#C) + CCNC(=O)c1cccc(Br)c1,17,18
C#CCNC(=O)c1cccc(Br)c1 + chlorine (ClCl) ⇌ C#CCNC(=O)c1cccc(Br)c1Cl + hydrogen chloride (Cl),-102,-98
CCNC(=O)NC + water (O) ⇌ ethylamine (CCN) + CNC(=O)O,15,8
CCNC(=O)NC + methane (C) ⇌ ethane (CC) + CNC(=O)NC,20,17
CCNC(=O)NC + water (O) ⇌ CCNC(=O)O + methylamine (CN),14,9
CCNC(=O)NC + chlorine (ClCl) ⇌ CNC(=O)NC(C)Cl + hydrogen chloride (Cl),-140,-136